**Computed geometry of CS[C@](F)(Cc1cnc(NOC#N)cn1)c1cc[nH]c1, C12H12FN5OS (gas phase, Å, at the energy minimum)**

32
C12H12FN5OS
H 2.28 2.67 -0.30
O -1.54 -0.09 -4.96
C -0.58 0.40 -5.69
H -0.16 2.06 0.72
H -2.78 1.00 -3.90
S 0.25 -1.45 3.53
C -1.09 -1.08 -0.28
C 0.81 -0.05 4.51
N 2.83 0.79 0.54
H -1.68 -2.07 1.53
H 0.29 -0.85 -3.22
N -2.48 0.26 -1.69
H 0.01 0.67 4.64
C 1.96 1.80 0.24
C -1.57 0.08 -2.63
N 0.28 0.77 -6.37
N -1.79 0.80 -3.83
C -0.22 -0.60 2.01
H -2.96 -0.15 0.28
N -0.20 -1.28 -1.26
C -0.43 -0.70 -2.43
H 1.67 0.43 4.04
C 0.88 0.21 1.41
H 1.10 -0.45 5.48
H 2.70 -1.08 1.57
C 2.19 -0.19 1.25
C -0.79 -1.66 1.06
H 3.80 0.76 0.28
C -2.23 -0.30 -0.51
F -1.27 0.29 2.30
C 0.74 1.47 0.77
H -0.05 -2.44 0.94

Rotational constants (GHz): 0.677, 0.168, 0.149